**Conformers, calculated (isolated molecules, atoms numbered as in the SMILES, hydrogens last, ±0.1 kcal/mol)**

**C=C[C@H](N/C=C\CO)P(C)C**

| conformer | shape | relative energy (kcal/mol) |
| --- | --- | --- |
| 1 | C1-C2-C3-N4 3°; C2-C3-N4-C5 140°; C3-N4-C5-C6 168°; C5-C6-C7-O8 -54°; C6-C7-O8-H21 -54°; hydrogen bond N4-H···O8 2.21 Å | 0.00 |
| 2 | C1-C2-C3-N4 6°; C2-C3-N4-C5 75°; C3-N4-C5-C6 -154°; C5-C6-C7-O8 -51°; C6-C7-O8-H21 -47°; hydrogen bond N4-H···O8 2.25 Å | 0.31 |
| 3 | C1-C2-C3-N4 -136°; C2-C3-N4-C5 59°; C3-N4-C5-C6 162°; C5-C6-C7-O8 -53°; C6-C7-O8-H21 -51°; hydrogen bond N4-H···O8 2.21 Å | 0.43 |
| 4 | C1-C2-C3-N4 -127°; C2-C3-N4-C5 67°; C3-N4-C5-C6 -159°; C5-C6-C7-O8 47°; C6-C7-O8-H21 -175°; hydrogen bond N4-H···O8 2.11 Å | 1.77 |
| 5 | C1-C2-C3-N4 -137°; C2-C3-N4-C5 64°; C3-N4-C5-C6 149°; C5-C6-C7-O8 -124°; C6-C7-O8-H21 47° | 1.97 |

**O=S(=O)(C1C[C@H]2CCCC[C@@H]2C1)[C@H]1NCCCS1**

| conformer | shape | relative energy (kcal/mol) |
| --- | --- | --- |
| 1 | O1-S2-C4-C5 57°; O1-S2-C13-N14 -77°; C5 on C6 equatorial; C12 on C11 equatorial; S2 on C13 axial | 0.00 |
| 2 | O1-S2-C4-C5 -67°; O1-S2-C13-N14 -47°; C5 on C6 equatorial; C12 on C11 equatorial; S2 on C13 equatorial | 1.65 |
| 3 | O1-S2-C4-C5 -180°; O1-S2-C13-N14 -87°; C5 on C6 equatorial; C12 on C11 equatorial; S2 on C13 axial | 2.23 |
| 4 | O1-S2-C4-C5 49°; O1-S2-C13-N14 23°; C5 on C6 equatorial; C12 on C11 equatorial; S2 on C13 axial | 4.05 |
| 5 | O1-S2-C4-C5 -64°; O1-S2-C13-N14 171°; C5 on C6 equatorial; C12 on C11 equatorial; S2 on C13 equatorial | 5.32 |